**Calculated geometry and vibrations (gas phase, Å, at the energy minimum)**

O=C1O[C@H]([N+](=O)[O-])C[C@H]1C1CC1, C7H9NO4

Harmonic vibrations (cm^-1): 46, 62, 73, 87, 140, 229, 270, 323, 344, 390, 433, 536, 578, 656, 692, 746, 774, 813, 828, 841, 880, 888, 939, 986, 990, 1000, 1058, 1080, 1089, 1132, 1141, 1152, 1197, 1201, 1219, 1234, 1280, 1305, 1317, 1348, 1374, 1403, 1440, 1477, 1496, 1522, 1630, 1886, 3055, 3078, 3145, 3146, 3155, 3158, 3172, 3235, 3250
Zero-point energy: 102.8 kcal/mol
Entropy at 298.15 K (vibrations below 60 cm^-1 counted as 60): 432.9 J/(mol K)
Rotational constants (GHz): 1.761, 0.635, 0.548

21
O=C1O[C@H]([N+](=O)[O-])C[C@H]1C1CC1 C7H9NO4
C -0.005 0.203 -0.004
C -0.458 1.002 1.209
H -0.817 -0.070 -3.376
C -0.421 1.692 -2.076
H -1.867 0.312 -1.144
C 0.044 -1.076 1.998
N 1.523 -1.141 2.342
C -0.185 0.296 -2.583
C -0.101 -1.239 0.489
H -0.420 -1.839 2.610
H -1.214 2.269 -2.525
H 0.833 -0.064 -2.610
O -0.805 2.134 1.281
O -0.451 0.179 2.324
H 0.645 -1.910 0.073
H 0.435 2.267 -1.758
O 1.947 -2.244 2.643
C -0.808 0.517 -1.232
H 1.040 0.476 -0.171
O 2.176 -0.120 2.231
H -1.090 -1.644 0.280

OB(O)/C(=C/c1ccc(C(F)(F)F)cc1)C1CC1, C12H12BF3O2

Harmonic vibrations (cm^-1): 8, 31, 43, 56, 85, 107, 119, 144, 175, 201, 212, 261, 308, 350, 364, 398, 410, 414, 427, 492, 523, 540, 574, 586, 606, 613, 642, 652, 690, 731, 763, 770, 810, 826, 846, 855, 855, 906, 932, 944, 981, 992, 1009, 1036, 1042, 1058, 1070, 1090, 1092, 1129, 1135, 1138, 1175, 1205, 1207, 1207, 1223, 1239, 1318, 1340, 1350, 1358, 1377, 1411, 1441, 1447, 1470, 1512, 1555, 1617, 1660, 1668, 3124, 3135, 3148, 3149, 3184, 3204, 3211, 3220, 3224, 3242, 3848, 3861
Zero-point energy: 142.1 kcal/mol
Entropy at 298.15 K (vibrations below 60 cm^-1 counted as 60): 546.7 J/(mol K)
Rotational constants (GHz): 1.059, 0.168, 0.154

30
OB(O)/C(=C/c1ccc(C(F)(F)F)cc1)C1CC1 C12H12BF3O2
H -1.558 -0.143 -0.819
H 1.253 -2.099 0.626
H -0.775 0.483 4.020
C -0.222 -0.533 0.817
C 0.679 1.371 -1.678
O 2.638 -3.210 -1.018
C 1.169 -1.154 -1.219
H 1.591 1.251 -3.704
H 0.835 -0.808 2.665
B 2.210 -2.176 -1.795
H -3.172 1.134 0.535
H 1.025 1.574 -0.676
C -2.284 0.726 0.994
C 1.702 0.921 -2.681
C -3.015 1.727 3.167
C -1.370 0.012 0.233
H 3.273 -3.760 -1.480
H 2.722 0.833 -2.332
F -4.256 1.698 2.668
C 0.691 -0.061 -2.122
F -2.646 3.017 3.209
H -0.092 -0.342 -2.818
C 0.770 -1.309 0.060
C -0.034 -0.368 2.194
O 2.703 -2.072 -3.064
F -3.085 1.306 4.435
C -0.936 0.356 2.959
C -2.061 0.906 2.355
H 2.370 -1.290 -3.509
H -0.124 2.006 -2.021

CC(C)c1nccc(Sc2c(F)cccc2Cl)n1, C13H12ClFN2S

Harmonic vibrations (cm^-1): 15, 27, 36, 47, 91, 115, 148, 156, 214, 222, 228, 248, 259, 287, 302, 316, 329, 401, 430, 452, 458, 489, 528, 534, 575, 579, 611, 656, 699, 724, 757, 796, 819, 835, 844, 902, 914, 929, 938, 979, 989, 1000, 1002, 1070, 1083, 1126, 1127, 1136, 1169, 1194, 1196, 1206, 1218, 1266, 1283, 1303, 1356, 1380, 1397, 1401, 1425, 1462, 1468, 1490, 1493, 1496, 1507, 1522, 1592, 1603, 1617, 1635, 3033, 3035, 3078, 3113, 3115, 3115, 3122, 3179, 3201, 3211, 3218, 3224
Zero-point energy: 141.2 kcal/mol
Entropy at 298.15 K (vibrations below 60 cm^-1 counted as 60): 549.2 J/(mol K)
Rotational constants (GHz): 0.471, 0.294, 0.267

30
CC(C)c1nccc(Sc2c(F)cccc2Cl)n1 C13H12ClFN2S
C -0.756 -3.605 0.308
C -0.465 1.939 1.437
C 1.274 3.157 -1.533
H -2.595 -2.772 -0.446
C 1.080 0.817 -1.648
N 0.460 0.802 -0.481
H -1.251 -4.292 0.980
C 0.260 1.985 0.120
C 0.630 -3.579 0.248
C 1.236 -2.684 -0.615
H -2.388 1.316 2.200
H -1.782 0.327 0.864
C 0.517 -1.814 -1.430
H 1.585 4.119 -1.920
H -0.551 2.971 1.778
S 1.367 -0.704 -2.495
H -2.449 1.932 0.545
H -0.182 1.121 3.415
C 0.334 1.130 2.455
Cl -1.849 -0.834 -2.318
F 2.570 -2.653 -0.655
H 0.445 0.102 2.111
H 2.028 2.010 -3.197
C -1.517 -2.757 -0.487
C -0.880 -1.876 -1.350
H 1.244 -4.226 0.855
N 0.641 3.171 -0.351
H 1.328 1.551 2.605
C -1.859 1.345 1.248
C 1.524 2.000 -2.242